Electron affinities of radicals, computed (isolated molecules, 298.15 K, from a machine-learned potential, ±1.8 kJ/mol)

{"radical": "[CH2]C(=O)CC1CS1", "anion": "[CH2-]C(=O)CC1CS1", "electron_affinity_kj_per_mol": 209}
{"radical": "[CH2]C(=O)OC1CS1", "anion": "[CH2-]C(=O)OC1CS1", "electron_affinity_kj_per_mol": 212}
{"radical": "COC(=O)[C]1CS1", "anion": "COC(=O)[C-]1CS1", "electron_affinity_kj_per_mol": 163}
{"radical": "[CH2]S(=O)(=O)C1CS1", "anion": "[CH2-]S(=O)(=O)C1CS1", "electron_affinity_kj_per_mol": 243}
{"radical": "CS(=O)(=O)[C]1CS1", "anion": "CS(=O)(=O)[C-]1CS1", "electron_affinity_kj_per_mol": 221}
{"radical": "[CH2]S(=O)C1CS1", "anion": "[CH2-]S(=O)C1CS1", "electron_affinity_kj_per_mol": 191}
{"radical": "CS(=O)[C]1CS1", "anion": "CS(=O)[C-]1CS1", "electron_affinity_kj_per_mol": 197}